**Isomers of C9H10FN, computed (isolated molecules, 298.15 K, ±0.009 eV)**

isomer: enthalpy above the lowest of these (eV)
C/N=C/Cc1ccc(F)cc1: 0.000
C/N=C\Cc1ccc(F)cc1: 0.183